## Bonds broken and formed, computed (gas phase, 298.15 K, bond dissociation enthalpies in kJ/mol, machine-learned potential, ±2 kJ/mol)

O=C(CO)CC(O)S + C (methane) -> CCC(O)S + O=CCO
Broken: C-C in O=C(CO)CC(O)S 359.7, C-H in C (methane) 438.0
Formed: C-C in CCC(O)S 375.1, C-H in O=CCO 382.7
ΔH = 797.7 - 757.8 = 39.9 kJ/mol